# Isomers of C10H11NO, computed (gas phase, 298.15 K, ±0.9 kJ/mol)

isomer: ΔH relative to the lowest isomer listed (kJ/mol)
- NCc1cccc(/C=C/C=O)c1: 0
- NCc1cccc(/C=C\C=O)c1: 16